Conformers of C1CC[C@]23CCCC[C@@H]2COCCC[C@@H]3C1 (computed, gas phase, atoms numbered as in the SMILES, hydrogens last, from a machine-learned potential, ±0.4 kJ/mol)

| conformer | shape | energy above the lowest (kJ/mol) |
| --- | --- | --- |
| 1 | differs in other angles | 0.00 |
| 2 | C5 on C4 axial; C9 on C4 equatorial; C14 on C15 axial; C3 on C4 axial; C15 on C4 equatorial; C10 on C9 equatorial | 4.21 |
| 3 | differs in other angles | 24.45 |
| 4 | differs in other angles | 26.89 |